Geometry, calculated (gas phase, Å, at the energy minimum):

49
C19H26N4
N 0.813 0.612 -1.043
H 3.368 1.503 -0.502
C 0.164 -3.034 -4.344
H 1.995 0.903 3.903
C 0.061 0.189 3.181
H -2.034 -3.384 -5.812
H -0.308 1.087 3.710
C -0.093 0.262 -1.857
C -0.413 0.321 1.736
H -0.412 2.244 -0.515
H -2.359 -1.603 1.867
H -3.331 -0.924 -4.526
H -3.628 -0.568 2.517
H 1.752 3.053 -1.502
C 1.595 0.271 3.108
H -4.067 -2.036 -5.820
H -2.382 -1.755 4.307
H 2.035 -0.721 3.216
H 3.933 1.540 1.886
C 0.039 -0.925 -2.733
C -3.240 -1.785 -5.172
N -1.027 -1.166 -3.496
H -1.039 0.801 -1.972
C -1.918 0.496 1.701
H 2.133 0.041 1.036
H 0.224 -3.893 -4.996
C 0.526 1.406 1.240
H -2.298 0.553 0.678
H 0.309 2.330 1.795
H 1.371 3.734 0.073
C 3.027 2.350 0.096
H 2.127 -3.273 -3.486
N -0.506 -1.009 3.778
C -0.970 -2.229 -4.311
C 0.549 1.789 -0.234
C -1.963 -0.865 3.837
H -0.143 -1.136 4.715
H -2.254 0.005 4.447
N 1.173 -1.636 -2.693
C 1.216 -2.687 -3.506
H -2.189 1.432 2.201
C -2.547 -0.691 2.438
C 1.882 0.863 1.711
C 1.671 2.816 -0.440
C -2.126 -2.520 -5.166
H 2.723 2.779 2.201
H 3.756 3.152 -0.033
H -0.156 -0.613 1.222
C 2.961 1.919 1.564
SMILES: C=Cc1ccnc(/C=N/[C@@H]2CCC[C@H]3C[C@@H]4NCCC[C@H]4[C@@H]32)n1

26
C10H13NOS
H -3.774 1.055 -0.492
C -0.861 -1.302 -2.309
C 0.593 1.923 1.299
H -0.346 1.917 1.859
S -1.482 1.396 -0.924
C 1.745 2.188 2.254
H 0.514 2.747 0.588
C 0.720 0.624 0.543
H 1.258 -2.678 -1.298
O 1.801 1.258 3.316
C -2.891 0.449 -0.300
H -2.791 0.286 0.769
C -0.166 0.288 -0.500
C -1.135 -2.565 -2.649
N 1.710 -0.194 0.917
H 2.688 2.199 1.699
H -1.772 -2.785 -3.492
H 2.679 -1.979 0.603
C 0.010 -0.921 -1.188
C 1.864 -1.352 0.266
H 1.612 3.169 2.706
H -2.984 -0.501 -0.820
H -0.745 -3.405 -2.089
H -1.307 -0.485 -2.860
H 2.002 0.418 2.887
C 1.060 -1.749 -0.783
SMILES: C=Cc1ccnc(CCO)c1SC

47
C18H23N3O2S
C -2.247 -0.520 -0.120
C 1.703 1.380 2.071
H 0.990 1.394 4.110
C -2.535 -3.226 -1.532
H -2.662 -4.308 -1.584
C 1.060 1.930 3.175
N 1.787 2.064 0.919
H -3.023 -0.500 -0.886
C -1.086 -1.374 -0.614
H 0.004 3.685 3.843
C -1.877 0.907 0.274
C 0.510 3.195 3.021
C 1.832 3.231 -1.605
H -0.809 -3.072 1.466
H -0.231 -4.666 -1.137
N 1.405 -0.270 -2.428
C -0.091 -3.585 -1.159
S -1.504 2.033 -1.096
H -2.669 -0.996 0.767
C 1.199 3.254 0.865
C -0.007 1.340 -1.651
H -1.646 -4.471 0.794
C 1.220 1.895 -1.843
H -2.556 -3.021 1.189
C -1.347 -2.888 -0.634
N 0.558 3.866 1.874
C 1.228 4.003 -0.438
H 2.893 3.056 -1.432
H -0.207 -1.199 0.019
C -1.609 -3.381 0.789
H 1.750 3.837 -2.509
H 0.205 4.309 -0.653
O -0.729 -0.997 -1.968
H -3.463 -2.802 -1.147
H -2.376 -2.852 -2.542
O 2.060 0.963 -2.335
H -1.037 0.919 0.971
H 1.797 4.922 -0.288
H 0.133 -3.282 -2.179
H 2.271 -0.456 3.086
C 2.738 -0.610 1.040
C 0.188 -0.021 -2.028
C 2.272 0.029 2.117
H 3.130 -1.613 1.120
H 0.773 -3.342 -0.537
H 2.732 -0.140 0.066
H -2.726 1.380 0.770
SMILES: C=Cc1ccnc(CCc2onc3c2SCC[C@@H](C(C)(C)C)O3)n1

37
C12H14F3N7S
H 2.562 0.727 2.666
C -0.995 -2.432 0.259
S 0.857 -0.673 1.871
H -1.866 -3.085 0.171
H -5.342 -0.419 -0.524
C -4.836 -1.232 -1.025
F 4.398 2.090 1.694
C -1.444 -1.004 0.430
H 1.134 -0.944 -0.985
C 3.534 2.250 0.675
N 3.534 -0.192 0.332
C -2.035 1.657 0.651
N -0.916 1.212 1.232
H -2.219 2.720 0.732
H -3.068 -2.261 -1.417
F 2.815 3.333 0.937
H -3.784 1.258 -0.510
H -0.444 -2.759 1.138
N 1.198 0.043 -1.254
C 2.687 0.971 0.527
C -0.641 -0.078 1.117
N -0.084 -2.522 -0.895
H 4.124 -0.069 -0.482
H 4.136 -0.326 1.134
C -3.517 -1.412 -0.916
C -2.912 0.838 -0.033
H 0.283 -3.462 -0.977
C 1.872 0.811 1.828
N 1.399 2.191 -1.280
N 0.406 0.499 -2.232
F 4.263 2.479 -0.418
H -0.587 -2.321 -1.752
N 0.542 1.785 -2.249
C -2.622 -0.525 -0.154
H 1.223 1.669 1.983
C 1.785 1.093 -0.666
H -5.440 -1.909 -1.609
SMILES: C=Cc1ccnc(SC[C@@](N)(c2nnn[nH]2)C(F)(F)F)c1CN

21
C11H9N
C 0.256 0.029 0.228
C 0.997 1.845 1.694
H 3.022 1.763 2.344
H 1.798 -1.418 -0.240
H -0.989 -3.032 -2.947
H -2.849 -0.340 -1.081
H 3.525 -0.326 1.102
C -0.023 1.233 0.926
H -1.768 -1.357 -2.965
H 0.048 -2.560 -0.815
C 2.533 0.100 1.054
C 2.248 1.290 1.757
C -0.592 -1.817 -1.273
C -0.794 -0.560 -0.536
H -3.141 1.779 0.162
C -1.151 -2.084 -2.456
C -2.179 1.281 0.175
C 1.562 -0.515 0.306
H 0.748 2.757 2.217
N -1.239 1.850 0.894
C -2.010 0.083 -0.547
SMILES: C=Cc1ccnc2ccccc12

18
C8H7N3
N -0.590 -0.729 2.441
H -0.239 0.351 -2.625
C 0.793 0.033 -2.574
C 0.681 -0.483 -0.138
C 1.346 -0.409 -1.440
H 2.363 -0.782 -1.465
N -1.070 1.363 -0.319
H -0.856 1.810 -1.191
H 1.353 0.037 -3.497
H -2.656 2.605 0.390
C -0.387 0.321 0.264
C -0.975 0.170 1.535
H 1.919 -2.060 0.622
C -1.994 1.783 0.603
N -1.986 1.099 1.711
C 1.090 -1.397 0.830
H 0.772 -2.222 2.787
C 0.436 -1.489 2.065
SMILES: C=Cc1ccnc2nc[nH]c12